Tautomeric equilibria, computed (isolated molecules, 298.15 K, ±0.3 to 0.7 kcal/mol)

tautomer A: tautomer B, ΔH (A to B) (kcal/mol), ΔG (A to B) (kcal/mol), B at equilibrium (%)
COCC(=O)NCOC(C)=O: COC=C(O)NCOC(C)=O, 24.0, 24.4, <1
COCC(=O)NCOC(C)=O: C=C(O)OCN=C(O)COC, 41.7, 42.6, <1
COCC(=O)NCOC(C)=O: C=C(O)OCNC(=O)COC, 27.9, 28.2, <1
COCC(=O)NCOC(C)=O: COCC(O)=NCOC(C)=O, 16.0, 16.7, <1
COC(=O)c1c[nH]c(Cl)n1: COC(=O)c1cnc(Cl)[nH]1, -2.7, -2.6, 99
COC(=O)c1c[nH]c(Cl)n1: COC(O)=C1C=NC(Cl)=N1, 20.8, 21.1, <1
COC(=O)c1c[nH]c(Cl)n1: COC(=O)C1C=NC(Cl)=N1, 19.8, 19.7, <1
CC(=O)COc1cccc(C(C)(C)C)c1: CC(O)=COc1cccc(C(C)(C)C)c1, 7.9, 8.0, <1
CC(=O)COc1cccc(C(C)(C)C)c1: C=C(O)COc1cccc(C(C)(C)C)c1, 11.3, 11.9, <1
O=C(Nc1ncncc1B(O)O)c1ccon1: OB(O)c1cncnc1N=C(O)c1ccon1, -0.2, 0.3, 36
O=C(Nc1ncncc1B(O)O)c1ccon1: O=C(N=c1[nH]cncc1B(O)O)c1ccon1, -1.9, -1.4, 91
O=C(Nc1ncncc1B(O)O)c1ccon1: O=C(N=c1nc[nH]cc1B(O)O)c1ccon1, 10.0, 10.0, <1
C=CNC(S)C=C: C=CC(S)N=CC, -4.3, -5.2, >99
OC(=Cc1ccccc1)CC1CC1: OC(=CC1CC1)Cc1ccccc1, 1.3, 1.3, 11
OC(=Cc1ccccc1)CC1CC1: O=C(Cc1ccccc1)CC1CC1, -7.5, -7.6, >99
CC(=O)OC1CCCC1F: C=C(O)OC1CCCC1F, 25.4, 26.7, <1
CN(CCO)C(=O)CN: CN(CCO)C(O)C=N, 20.1, 21.4, <1
CN(CCO)C(=O)CN: CN(CCO)C(O)=CN, 20.6, 21.5, <1
CC(=O)NC(F)Cc1ccc([N+](=O)[O-])cc1: C=C(O)NC(F)Cc1ccc([N+](=O)[O-])cc1, 23.2, 24.0, <1
CC(=O)NC(F)Cc1ccc([N+](=O)[O-])cc1: CC(O)=NC(F)Cc1ccc([N+](=O)[O-])cc1, 10.7, 11.8, <1
O=C1OCC(Cc2ccccc2)C1CCO: OCCC1=C(O)OCC1Cc1ccccc1, 22.2, 22.0, <1
O=C(O)CC=C=CCC(=O)O: O=C(O)CC=C=CC=C(O)O, 16.8, 16.8, <1
O=C(O)CC=C=CCC(=O)O: OC(O)=CC=C=CC=C(O)O, 35.6, 36.3, <1
COC(=O)C1COC2CNCCC21: COC(O)=C1COC2CNCCC12, 27.7, 27.1, <1